Molecules relaxed and distorted: computed positions (Å); atoms in the order of the SMILES, hydrogens last

## O=C(Br)/C=C/[C@H](O)Cc1ccccc1

4.16 eV higher:
atom x y z
O1 2.87 -2.52 -3.60
C2 2.22 -3.23 -2.78
Br3 2.28 -5.10 -2.75
C4 1.62 -2.68 -1.57
C5 1.70 -1.29 -1.46
C6 0.95 -0.59 -0.36
O7 0.46 -1.56 0.65
C8 -0.17 0.34 -0.84
C9 -0.80 0.98 0.33
C10 -1.99 0.48 0.88
C11 -2.57 1.30 1.96
C12 -1.99 2.36 2.47
C13 -0.66 2.82 1.94
C14 -0.29 2.36 0.77
H15 0.96 -3.40 -0.86
H16 2.01 -0.69 -2.30
H17 1.68 0.06 0.18
H18 -0.20 -1.14 1.39
H19 0.41 1.02 -1.51
H20 -0.88 -0.16 -1.29
H21 -2.37 -0.25 0.49
H22 -3.50 0.82 2.47
H23 -2.20 3.03 3.36
H24 -0.37 3.83 2.30
H25 0.79 2.69 0.38

Relaxed:
atom x y z
O1 2.85 -2.63 -3.64
C2 2.29 -3.20 -2.75
Br3 2.19 -5.16 -2.75
C4 1.62 -2.62 -1.58
C5 1.60 -1.29 -1.44
C6 0.94 -0.57 -0.31
O7 0.43 -1.53 0.59
C8 -0.16 0.36 -0.84
C9 -0.80 1.11 0.29
C10 -1.97 0.64 0.89
C11 -2.53 1.30 1.98
C12 -1.93 2.44 2.49
C13 -0.76 2.93 1.90
C14 -0.21 2.26 0.81
H15 1.16 -3.28 -0.87
H16 2.08 -0.67 -2.19
H17 1.70 0.04 0.19
H18 -0.05 -1.05 1.28
H19 0.29 1.06 -1.55
H20 -0.89 -0.24 -1.37
H21 -2.45 -0.25 0.49
H22 -3.44 0.92 2.42
H23 -2.37 2.96 3.33
H24 -0.29 3.82 2.29
H25 0.70 2.65 0.36

## O=[N+]([O-])N1CC[C@H](S)C1

4.56 eV higher:
atom x y z
O1 0.85 -0.05 2.96
N2 -0.19 -0.35 2.37
O3 -1.13 -0.41 2.97
N4 0.02 -0.43 1.10
C5 -1.29 -0.27 0.25
C6 -0.81 -0.25 -1.20
C7 0.38 0.60 -0.89
S8 1.48 0.99 -2.52
C9 1.06 0.24 0.33
H10 -1.96 -1.13 0.33
H11 -1.81 0.41 0.42
H12 -1.35 0.25 -1.83
H13 -0.36 -1.14 -1.61
H14 -0.06 1.76 -0.83
H15 1.85 -0.47 -2.54
H16 1.48 1.02 0.82
H17 1.90 -0.48 0.02

Relaxed:
atom x y z
O1 0.89 0.03 2.93
N2 -0.14 -0.25 2.33
O3 -1.24 -0.43 2.83
N4 -0.05 -0.42 0.98
C5 -1.29 -0.40 0.22
C6 -0.77 -0.23 -1.20
C7 0.42 0.71 -1.01
S8 1.54 0.88 -2.41
C9 1.08 0.21 0.28
H10 -1.85 -1.31 0.38
H11 -1.91 0.45 0.53
H12 -1.52 0.17 -1.88
H13 -0.42 -1.18 -1.59
H14 0.05 1.73 -0.84
H15 1.87 -0.42 -2.49
H16 1.52 1.00 0.88
H17 1.85 -0.53 0.07

## CCC(=O)OC(=O)CP(C)C

4.11 eV higher:
atom x y z
C1 1.21 2.22 -2.85
C2 -0.06 2.02 -1.92
C3 0.34 1.82 -0.55
O4 1.54 1.63 -0.05
O5 -0.90 1.69 0.25
C6 -0.92 1.12 1.50
O7 -1.75 1.35 2.23
C8 0.17 -0.22 1.77
P9 -0.20 -1.39 0.27
C10 0.95 -2.87 1.07
C11 -1.83 -2.10 0.73
H12 1.88 3.02 -2.39
H13 1.06 2.44 -3.72
H14 1.94 1.56 -2.71
H15 -0.73 2.88 -2.08
H16 -0.49 1.15 -2.26
H17 1.14 0.09 1.72
H18 -0.26 -0.57 2.81
H19 0.91 -3.68 0.38
H20 0.62 -3.08 2.18
H21 1.88 -2.39 0.96
H22 -2.09 -2.95 0.20
H23 -2.63 -1.18 0.57
H24 -1.91 -2.46 1.78

Relaxed:
atom x y z
C1 1.26 2.25 -2.76
C2 0.02 2.00 -1.93
C3 0.33 1.75 -0.49
O4 1.42 1.70 0.01
O5 -0.83 1.62 0.23
C6 -0.87 1.00 1.48
O7 -1.70 1.36 2.25
C8 0.04 -0.18 1.68
P9 -0.17 -1.43 0.33
C10 0.92 -2.73 1.03
C11 -1.81 -2.10 0.82
H12 1.81 3.12 -2.39
H13 0.99 2.43 -3.80
H14 1.93 1.39 -2.71
H15 -0.68 2.84 -1.97
H16 -0.54 1.13 -2.28
H17 1.08 0.16 1.65
H18 -0.18 -0.60 2.66
H19 0.81 -3.64 0.44
H20 0.68 -2.95 2.07
H21 1.96 -2.41 0.96
H22 -2.05 -2.96 0.20
H23 -2.58 -1.34 0.65
H24 -1.83 -2.39 1.87

## CC(=O)NCOC(=N)CCF

2.56 eV higher:
atom x y z
C1 -2.10 -2.81 1.50
C2 -0.66 -2.49 1.12
O3 0.29 -2.77 1.62
N4 -0.58 -1.67 -0.20
C5 0.68 -1.20 -0.59
O6 0.91 0.16 -0.10
C7 0.16 1.20 -0.51
N8 -0.81 0.85 -1.37
C9 0.51 2.44 0.03
C10 1.94 2.82 -0.51
F11 2.31 4.09 -0.05
H12 -2.24 -2.43 2.37
H13 -2.08 -3.87 1.52
H14 -2.78 -2.44 0.72
H15 -1.38 -1.31 -0.46
H16 0.69 -1.17 -1.63
H17 1.43 -1.74 -0.14
H18 -1.29 1.73 -1.65
H19 0.57 2.45 1.01
H20 -0.12 3.18 -0.36
H21 1.94 2.90 -1.66
H22 2.75 2.10 -0.29

Relaxed:
atom x y z
C1 -2.08 -2.81 1.44
C2 -0.68 -2.44 1.03
O3 0.30 -2.79 1.65
N4 -0.59 -1.69 -0.12
C5 0.65 -1.17 -0.57
O6 0.93 0.15 -0.08
C7 0.14 1.12 -0.57
N8 -0.82 0.86 -1.37
C9 0.58 2.47 -0.07
C10 1.95 2.83 -0.59
F11 2.30 4.08 -0.10
H12 -2.28 -2.39 2.42
H13 -2.14 -3.89 1.53
H14 -2.84 -2.46 0.74
H15 -1.42 -1.31 -0.54
H16 0.66 -1.14 -1.66
H17 1.45 -1.79 -0.17
H18 -1.28 1.71 -1.65
H19 0.61 2.44 1.02
H20 -0.14 3.22 -0.38
H21 1.96 2.89 -1.68
H22 2.70 2.11 -0.26

## C=C/C=N\C1CCC1

Relaxed:
atom x y z
C1 2.83 -1.89 -0.84
C2 1.79 -1.19 -0.38
C3 0.44 -1.77 -0.37
N4 -0.64 -1.22 0.03
C5 -0.59 0.13 0.54
C6 -1.91 0.71 1.07
C7 -1.54 2.06 0.42
C8 -0.57 1.29 -0.50
H9 2.71 -2.90 -1.21
H10 3.83 -1.47 -0.87
H11 1.93 -0.18 -0.02
H12 0.36 -2.78 -0.75
H13 0.20 0.26 1.27
H14 -2.08 0.69 2.15
H15 -2.75 0.24 0.56
H16 -2.34 2.63 -0.06
H17 -1.01 2.71 1.11
H18 0.40 1.73 -0.74
H19 -1.06 0.96 -1.41

3.16 eV higher:
atom x y z
C1 2.90 -1.99 -0.84
C2 1.79 -1.24 -0.44
C3 0.50 -1.78 -0.32
N4 -0.87 -1.34 0.02
C5 -0.66 0.09 0.51
C6 -1.98 0.69 1.07
C7 -1.51 1.99 0.46
C8 -0.55 1.31 -0.47
H9 2.73 -2.88 -1.13
H10 3.80 -1.43 -0.88
H11 1.96 -0.23 -0.06
H12 0.39 -2.72 -0.75
H13 0.24 0.32 1.35
H14 -2.10 0.71 2.11
H15 -2.73 0.31 0.62
H16 -2.39 2.66 -0.02
H17 -0.95 2.77 1.12
H18 0.45 1.76 -0.74
H19 -1.10 1.11 -1.49

## C=C[C@H](Br)N/C=C/C(C)(C)C

1.83 eV higher:
atom x y z
C1 -1.65 0.02 4.32
C2 -1.90 -0.84 3.34
C3 -1.24 -0.81 2.01
Br4 -0.75 -2.77 1.60
N5 -0.16 0.05 1.91
C6 0.46 0.34 0.69
C7 0.06 -0.08 -0.51
C8 0.69 0.29 -1.83
C9 -0.36 0.99 -2.69
C10 1.77 1.14 -1.37
C11 1.13 -1.00 -2.52
H12 -2.16 -0.06 5.27
H13 -0.95 0.84 4.21
H14 -2.62 -1.63 3.48
H15 -1.95 -0.63 1.20
H16 0.47 0.01 2.70
H17 1.32 0.98 0.80
H18 -0.78 -0.76 -0.59
H19 0.05 1.21 -3.68
H20 -1.24 0.36 -2.82
H21 -0.68 1.93 -2.23
H22 1.62 2.15 -1.19
H23 2.68 0.74 -1.06
H24 2.32 1.44 -2.64
H25 1.54 -0.78 -3.51
H26 0.29 -1.68 -2.65
H27 1.89 -1.51 -1.94

Relaxed:
atom x y z
C1 -1.65 0.02 4.32
C2 -1.90 -0.84 3.34
C3 -1.24 -0.81 2.01
Br4 -0.75 -2.77 1.60
N5 -0.16 0.05 1.91
C6 0.46 0.34 0.69
C7 0.06 -0.08 -0.51
C8 0.69 0.29 -1.83
C9 -0.36 0.99 -2.69
C10 1.90 1.21 -1.66
C11 1.13 -1.00 -2.52
H12 -2.16 -0.06 5.27
H13 -0.95 0.84 4.21
H14 -2.62 -1.63 3.48
H15 -1.95 -0.63 1.20
H16 0.47 0.01 2.70
H17 1.32 0.98 0.80
H18 -0.78 -0.76 -0.59
H19 0.05 1.21 -3.68
H20 -1.24 0.36 -2.82
H21 -0.68 1.93 -2.23
H22 1.62 2.15 -1.19
H23 2.68 0.74 -1.06
H24 2.32 1.44 -2.64
H25 1.54 -0.78 -3.51
H26 0.29 -1.68 -2.65
H27 1.89 -1.51 -1.94

## O=[N+]([O-])c1ccc(CSCCCl)cc1

Relaxed:
atom x y z
O1 -3.33 1.25 3.15
N2 -2.55 1.85 2.43
O3 -2.63 3.04 2.16
C4 -1.44 1.09 1.85
C5 -0.54 1.74 1.03
C6 0.50 1.01 0.48
C7 0.64 -0.35 0.74
C8 1.76 -1.13 0.12
S9 1.18 -2.33 -1.12
C10 0.30 -1.23 -2.26
C11 1.26 -0.41 -3.09
Cl12 0.35 0.69 -4.17
C13 -0.29 -0.98 1.57
C14 -1.34 -0.27 2.13
H15 -0.67 2.80 0.83
H16 1.22 1.51 -0.17
H17 2.50 -0.47 -0.32
H18 2.26 -1.75 0.86
H19 -0.38 -0.59 -1.70
H20 -0.29 -1.88 -2.90
H21 1.89 0.23 -2.47
H22 1.88 -1.03 -3.71
H23 -0.20 -2.04 1.77
H24 -2.06 -0.73 2.78

0.55 eV higher:
atom x y z
O1 -3.33 1.25 3.15
N2 -2.55 1.85 2.43
O3 -2.63 3.04 2.16
C4 -1.44 1.09 1.85
C5 -0.54 1.74 1.03
C6 0.50 1.01 0.48
C7 0.65 -0.48 0.77
C8 1.76 -1.13 0.12
S9 1.18 -2.33 -1.12
C10 0.30 -1.23 -2.26
C11 1.26 -0.41 -3.09
Cl12 0.35 0.69 -4.17
C13 -0.29 -0.98 1.57
C14 -1.34 -0.27 2.13
H15 -0.67 2.80 0.83
H16 1.22 1.51 -0.17
H17 2.50 -0.47 -0.32
H18 2.26 -1.75 0.86
H19 -0.38 -0.59 -1.70
H20 -0.29 -1.88 -2.90
H21 1.89 0.23 -2.47
H22 1.88 -1.03 -3.71
H23 -0.20 -2.04 1.77
H24 -2.06 -0.73 2.78